Computed conformers (isolated molecules, atoms numbered as in the SMILES, hydrogens last, from a machine-learned potential, ±0.4 kJ/mol):

CNc1nc(/C=C/c2ccccc2)c2n[nH]nc2n1:

| conformer | shape | relative energy (kJ/mol) |
| --- | --- | --- |
| 1 | C1-N2-C3-N4 -176°; N4-C5-C6-C7 178°; C6-C7-C8-C9 -10° | 0.00 |
| 2 | C1-N2-C3-N4 179°; N4-C5-C6-C7 1°; C6-C7-C8-C9 -177° | 2.98 |
| 3 | C1-N2-C3-N4 -3°; N4-C5-C6-C7 180°; C6-C7-C8-C9 -1° | 6.59 |
| 4 | C1-N2-C3-N4 8°; N4-C5-C6-C7 -2°; C6-C7-C8-C9 172° | 8.73 |

CNc1nc(/C=C\c2ccccc2)c2n[nH]nc2n1:

| conformer | shape | relative energy (kJ/mol) |
| --- | --- | --- |
| 1 | C1-N2-C3-N4 -176°; N4-C5-C6-C7 -138°; C6-C7-C8-C9 38° | 0.00 |
| 2 | C1-N2-C3-N4 -179°; N4-C5-C6-C7 138°; C6-C7-C8-C9 143° | 0.00 |
| 3 | C1-N2-C3-N4 -175°; N4-C5-C6-C7 -17°; C6-C7-C8-C9 -42° | 1.67 |
| 4 | C1-N2-C3-N4 -9°; N4-C5-C6-C7 -26°; C6-C7-C8-C9 -47° | 4.99 |

CNc1nc(/C=N\O)c(NC(C)=O)c(C(F)(F)S(C)(=O)=O)n1:

| conformer | shape | relative energy (kJ/mol) |
| --- | --- | --- |
| 1 | C1-N2-C3-N4 177°; N4-C5-C6-N7 1°; C6-N7-O8-H28 0°; C5-C9-N10-C11 -72°; C9-N10-C11-C12 -170°; hydrogen bond O8-H···N4 1.74 Å; hydrogen bond N10-H···O21 2.04 Å | 0.00 |
| 2 | C1-N2-C3-N4 -174°; N4-C5-C6-N7 112°; C6-N7-O8-H28 -178°; C5-C9-N10-C11 -57°; C9-N10-C11-C12 178°; hydrogen bond N10-H···O21 2.03 Å | 3.10 |
| 3 | C1-N2-C3-N4 -6°; N4-C5-C6-N7 112°; C6-N7-O8-H28 -178°; C5-C9-N10-C11 -59°; C9-N10-C11-C12 -176°; hydrogen bond N10-H···O21 2.04 Å | 5.12 |
| 4 | C1-N2-C3-N4 4°; N4-C5-C6-N7 -113°; C6-N7-O8-H28 179°; C5-C9-N10-C11 59°; C9-N10-C11-C12 176°; hydrogen bond N10-H···O20 2.04 Å | 5.48 |
| 5 | C1-N2-C3-N4 10°; N4-C5-C6-N7 -113°; C6-N7-O8-H28 179°; C5-C9-N10-C11 60°; C9-N10-C11-C12 167° | 10.55 |

CNc1nc(/C=N\c2cccc(S(C)(=O)=O)c2)cs1:

| conformer | shape | relative energy (kJ/mol) |
| --- | --- | --- |
| 1 | C1-N2-C3-N4 17°; N4-C5-C6-N7 -1°; C6-N7-C8-C9 116°; C11-C12-S13-C14 90° | 0.00 |
| 2 | C1-N2-C3-N4 15°; N4-C5-C6-N7 -2°; C6-N7-C8-C9 118°; C11-C12-S13-C14 96° | 0.05 |
| 3 | C1-N2-C3-N4 -16°; N4-C5-C6-N7 -2°; C6-N7-C8-C9 -114°; C11-C12-S13-C14 -88° | 0.13 |
| 4 | C1-N2-C3-N4 -168°; N4-C5-C6-N7 -2°; C6-N7-C8-C9 -127°; C11-C12-S13-C14 -116°; hydrogen bond N2-H···O16 2.15 Å | 0.25 |
| 5 | C1-N2-C3-N4 -4°; N4-C5-C6-N7 8°; C6-N7-C8-C9 109°; C11-C12-S13-C14 91° | 2.65 |